# Proton affinities, computed (gas phase, 298.15 K, ±0.5 kcal/mol)

## CSc1cc(N(C)C)n[nH]1

ion formed               atom  proton affinity (kcal/mol)
CSc1cc(N(C)C)[nH+][nH]1  N     229.7
CSc1cc([NH+](C)C)n[nH]1  N     224.9
C[SH+]c1cc(N(C)C)n[nH]1  S     194.8

## CSc1cc(NC(C)=O)n[nH]1

ion formed                 atom  proton affinity (kcal/mol)
CSc1cc(NC(C)=O)[nH+][nH]1  N     226.6
CSc1cc(NC(C)=[OH+])n[nH]1  O     223.4
C[SH+]c1cc(NC(C)=O)n[nH]1  S     193.6